Relaxed molecules, computed positions (Å). Atoms in no particular order

atom x y z
O1 1.149 -1.645 -0.285
N2 1.925 0.366 -0.972
C3 -0.230 0.258 0.070
C4 -2.409 0.155 1.110
C5 1.000 -0.444 -0.402
H6 2.780 -0.042 -1.301
H7 -1.096 -1.524 0.743
N8 -3.387 0.642 1.496
H9 1.790 1.355 -1.046
C10 -1.208 -0.453 0.636
H11 -0.317 1.330 -0.049

Bonds of each atom but hydrogen, with their lengths:
O1: C5 1.216
N2: C5 1.355, H6 1.003, H9 1.001
C3: C5 1.493, C10 1.335, H11 1.082
C4: N8 1.159, C10 1.427
C5: O1 1.216, N2 1.355, C3 1.493
N8: C4 1.159
C10: C3 1.335, C4 1.427, H7 1.082

Double bonds: O1=C5, C3=C10
Triple bond: C4#N8

C10=C3 E: C4 and C5 on opposite sides

SMILES: N#C/C=C/C(N)=O

Atoms in the order of the SMILES: N8, C4, C10, C3, C5, N2, O1

---

atom x y z
H1 -1.772 1.998 -2.367
C2 1.088 -1.346 2.200
H3 0.362 -2.146 2.052
C4 -0.928 1.326 -2.312
C5 1.169 -0.676 -0.020
H6 -0.705 1.385 0.910
H7 2.101 -1.747 2.118
H8 0.954 -0.492 -2.053
C9 0.558 -0.169 -1.100
C10 -1.344 1.086 0.087
H11 0.950 -0.905 3.182
O12 0.883 -0.310 1.252
H13 -2.082 1.853 -0.121
Cl14 -2.257 -0.346 0.674
H15 -0.386 1.124 -3.226
H16 1.974 -1.397 -0.127
C17 -0.564 0.762 -1.150

Bonds of each atom but hydrogen, with their lengths:
C2: H3 1.090, H7 1.093, H11 1.085, O12 1.419
C4: H1 1.080, H15 1.082, C17 1.342
C5: C9 1.340, O12 1.354, H16 1.086
C9: C5 1.340, H8 1.081, C17 1.459
C10: H6 1.084, H13 1.085, Cl14 1.797, C17 1.498
O12: C2 1.419, C5 1.354
Cl14: C10 1.797
C17: C4 1.342, C9 1.459, C10 1.498

Double bonds: C4=C17, C5=C9

C9=C5 Z: C17 and O12 on the same side

SMILES: C=C(/C=C\OC)CCl

Atoms in the order of the SMILES: C4, C17, C9, C5, O12, C2, C10, Cl14